# Calculated enthalpies of isomers (isolated molecules, 298.15 K)

## C9H8N2 (±0.02 eV)

isomer           enthalpy above the lowest of these (eV)
Cc1ncc2ccccc2n1  0.000
Nc1cccc2ncccc12  0.067
Cc1cncc2cccnc12  0.231
Cc1cnnc2ccccc12  1.095

## C10H16N2O2 (±0.01 eV)

isomer                           enthalpy above the lowest of these (eV)
C#CO[C@@H]1CCC[C@@]1(CN)NC(C)=O  0.000
C#CO[C@@H]1CCC[C@]1(CN)NC(C)=O   0.079

## C8H13Cl (±0.018 eV)

isomer                  enthalpy above the lowest of these (eV)
CC[C@@H]1C=CCC[C@H]1Cl  0.000
CC(C)C1=CCC[C@@H]1Cl    0.024
CC/C(=C/CCl)C1CC1       1.217

## C14H27O2PS (±0.012 eV)

isomer                                                enthalpy above the lowest of these (eV)
CS[C@@H]1[C@H](O)C[C@](C=O)(C(C)(C)C)C[C@@H]1P(C)C    0.000
CS[C@@H]1[C@H](O)C[C@@](C=O)(C(C)(C)C)C[C@H]1P(C)C    0.013
CS[C@@H]1[C@@H](O)C[C@](C=O)(C(C)(C)C)C[C@@H]1P(C)C   0.047
CS[C@@H]1[C@@H](O)C[C@@](C=O)(C(C)(C)C)C[C@@H]1P(C)C  0.185

## C16H25N3O2S (±0.014 eV)

isomer                                          enthalpy above the lowest of these (eV)
O=C(Nc1ncco1)[C@@H]1CCN[C@@H]2CCCCSC[C@H]2CC1   0.000
O=C(Nc1ncco1)[C@@H]1CCN[C@@H]2CCCCSC[C@@H]2CC1  0.016
O=C(Nc1ncco1)[C@@H]1CCN[C@H]2CCCCSC[C@@H]2CC1   0.017
O=C(Nc1ncco1)[C@@H]1CCN[C@H]2CCCCSC[C@H]2CC1    0.018

## C13H13F3 (±0.011 eV)

isomer                               enthalpy above the lowest of these (eV)
FC(F)(F)[C@@H]1C=CCC[C@H]1c1ccccc1   0.000
FC(F)(F)[C@@H]1C=CCC[C@@H]1c1ccccc1  0.098

## C8H11F3O2 (±0.01 eV)

isomer                              enthalpy above the lowest of these (eV)
CC(=O)[C@@H]1CC[C@@H](OC(F)(F)F)C1  0.000
CC(=O)[C@@H]1CC[C@H](OC(F)(F)F)C1   0.051

## C4H8BrClO (±0.014 eV)

isomer            enthalpy above the lowest of these (eV)
OC[C@@H](Br)CCCl  0.000
OCC[C@@H](Br)CCl  0.072
CO[C@@H](Br)CCCl  0.315
COC[C@@H](Cl)CBr  0.533